# Proton affinities, calculated (isolated molecules, 298.15 K, ±0.019 eV)

## O=C=C(F)CCCl

ion formed	atom	proton affinity (eV)
[OH+]=C=C(F)CCCl	O	6.826

## COCC(C)O

ion formed	atom	proton affinity (eV)
C[OH+]CC(C)O	O	8.700
COCC(C)[OH2+]	O	8.578